Calculated conformers (isolated molecules, atoms numbered as in the SMILES, hydrogens last, machine-learned potential, ±0.1 kcal/mol)

**C=C[C@H]1C(=O)OC[C@@H]1N(C)C**

conformer,shape,energy above the lowest (kcal/mol)
1,C1-C2-C3-C4 110°; C7-C8-N9-C10 -178°,0.00
2,C1-C2-C3-C4 0°; C7-C8-N9-C10 172°,0.24
3,C1-C2-C3-C4 -123°; C7-C8-N9-C10 62°,0.32
4,C1-C2-C3-C4 0°; C7-C8-N9-C10 73°,0.54
5,C1-C2-C3-C4 -118°; C7-C8-N9-C10 -62°,0.89

**C=C[C@H](O)O/C=C/OC(C)=O**

conformer,shape,energy above the lowest (kcal/mol)
1,C1-C2-C3-O4 -18°; C2-C3-O4-H16 -54°; C2-C3-O5-C6 -165°; C3-O5-C6-C7 -11°; C6-C7-O8-C9 -173°,0.00
2,C1-C2-C3-O4 -17°; C2-C3-O4-H16 -53°; C2-C3-O5-C6 -170°; C3-O5-C6-C7 163°; C6-C7-O8-C9 -179°,0.32
3,C1-C2-C3-O4 -110°; C2-C3-O4-H16 -53°; C2-C3-O5-C6 -166°; C3-O5-C6-C7 -11°; C6-C7-O8-C9 -167°,0.93
4,C1-C2-C3-O4 -7°; C2-C3-O4-H16 174°; C2-C3-O5-C6 59°; C3-O5-C6-C7 -170°; C6-C7-O8-C9 179°,0.96
5,C1-C2-C3-O4 -107°; C2-C3-O4-H16 -52°; C2-C3-O5-C6 -171°; C3-O5-C6-C7 156°; C6-C7-O8-C9 179°,1.18

**O[C@H]1CC[C@H]1Oc1ccccc1**

conformer,shape,energy above the lowest (kcal/mol)
1,H13-O1-C2-C3 -71°; C4-C5-O6-C7 -80°; C5-O6-C7-C8 -180°,0.00
2,H13-O1-C2-C3 -61°; C4-C5-O6-C7 -168°; C5-O6-C7-C8 161°,0.82
3,H13-O1-C2-C3 -137°; C4-C5-O6-C7 -76°; C5-O6-C7-C8 -179°,0.89
4,H13-O1-C2-C3 -130°; C4-C5-O6-C7 -173°; C5-O6-C7-C8 -11°,1.04

**O[C@H]1CC[C@@H]1Oc1ccccc1**

conformer,shape,energy above the lowest (kcal/mol)
1,H13-O1-C2-C3 168°; C4-C5-O6-C7 180°; C5-O6-C7-C8 -2°,0.00
2,H13-O1-C2-C3 177°; C4-C5-O6-C7 76°; C5-O6-C7-C8 179°,0.24
3,H13-O1-C2-C3 -51°; C4-C5-O6-C7 77°; C5-O6-C7-C8 178°,1.06
4,H13-O1-C2-C3 93°; C4-C5-O6-C7 78°; C5-O6-C7-C8 -2°,1.08

**CC(C)(C)N(N)c1ccccc1**

conformer,shape,energy above the lowest (kcal/mol)
1,C1-C2-N5-N6 -179°; C2-N5-N6-H22 -92°; C2-N5-C7-C8 85°,0.00
2,C1-C2-N5-N6 -61°; C2-N5-N6-H22 161°; C2-N5-C7-C8 -88°,1.36
3,C1-C2-N5-N6 -69°; C2-N5-N6-H22 -67°; C2-N5-C7-C8 -11°,3.38